**Electron affinities of radicals, computed (isolated molecules, 298.15 K, ±0.018 eV)**

radical	anion	electron affinity (eV)
[CH2]C(=O)NC=O	[CH2-]C(=O)NC=O	2.385